**Enthalpies of isomers, calculated (isolated molecules, 298.15 K, from a machine-learned potential, ±0.9 kJ/mol)**

**C10H17N**

{"isomer": "C1CN[C@@H]2[C@H](C1)[C@@H]1CCC[C@@H]12", "enthalpy_above_the_lowest_of_these_kj_per_mol": 0}
{"isomer": "C1CN[C@@H]2[C@H](C1)[C@H]1CCC[C@@H]12", "enthalpy_above_the_lowest_of_these_kj_per_mol": 69}
{"isomer": "C1CN[C@@H]2[C@H](C1)[C@@H]1CCC[C@H]12", "enthalpy_above_the_lowest_of_these_kj_per_mol": 70}
{"isomer": "C1CN[C@@H]2[C@@H](C1)[C@H]1CCC[C@@H]12", "enthalpy_above_the_lowest_of_these_kj_per_mol": 203}

**C5H5F2NO2**

{"isomer": "O=C(O)/C=C/C=N/C(F)F", "enthalpy_above_the_lowest_of_these_kj_per_mol": 0}
{"isomer": "O=C(O)/C=C\\C=N\\C(F)F", "enthalpy_above_the_lowest_of_these_kj_per_mol": 6}
{"isomer": "O=C(O)/C=C/C=N\\C(F)F", "enthalpy_above_the_lowest_of_these_kj_per_mol": 16}
{"isomer": "O=C(O)/C=C\\C=N/C(F)F", "enthalpy_above_the_lowest_of_these_kj_per_mol": 27}

**C6H17N5**

{"isomer": "CN(C)[C@@H]1[C@@H](NN)CN[C@@H]1N", "enthalpy_above_the_lowest_of_these_kj_per_mol": 0}
{"isomer": "CN(C)[C@@H]1[C@H](N)NC[C@@H]1NN", "enthalpy_above_the_lowest_of_these_kj_per_mol": 1}
{"isomer": "CN(C)[C@@H]1[C@@H](N)NC[C@H]1NN", "enthalpy_above_the_lowest_of_these_kj_per_mol": 3}
{"isomer": "CN(C)[C@H]1[C@@H](NN)CN[C@@H]1N", "enthalpy_above_the_lowest_of_these_kj_per_mol": 12}

**C13H15NOS**

{"isomer": "C=C[C@@H](Cc1ccccc1)S/C=C/C(N)=O", "enthalpy_above_the_lowest_of_these_kj_per_mol": 0}
{"isomer": "C=C[C@@H](Cc1ccccc1)S/C=C\\C(N)=O", "enthalpy_above_the_lowest_of_these_kj_per_mol": 6}